Computed forces (±0.2 kcal/mol/Å), one bond to hydrogen stretched or pressed. Atoms in the order of the SMILES, hydrogens last

molecule	bond	relaxed length (Å)	length (Å)	force on H, away from its neighbour (kcal/mol/Å)	energy above the relaxed shape (kcal/mol)
C#CC[C@@H](C=C)OC/C=C/O	C9–H21	1.083	1.193	-63.1	3.8
C#C[C@@H](C=C)C[C@@H](N)C=C	C5–H14	1.081	1.190	-64.6	3.9
[N-]=[N+]=N/C=C\c1ccc(Cl)cc1	C4–H13	1.083	1.299	-94.5	12.5
CC1=CCC[C@@H]1N(C)C	C8–H19	1.101	1.212	-55.5	3.4
CC(C)(C)CNC(=O)CC(F)(F)F	C3–H17	1.092	1.309	-89.6	12.0
C[Si](C)(C)[C@@H](C=O)/C=C/B(O)O	C6–H23	1.108	1.019	78.3	3.2